**Proton affinities, calculated (gas phase, 298.15 K, ±2 kJ/mol)**

CCc1ccccc1S:

{"ion_formed": "CCc1ccccc1[SH2+]", "atom": "S", "proton_affinity_kj_per_mol": 801}

CN(C)c1ccccc1C(=O)O:

{"ion_formed": "C[NH+](C)c1ccccc1C(=O)O", "atom": "N", "proton_affinity_kj_per_mol": 970}

CN(C)c1ccccc1C(C)(C)C:

{"ion_formed": "C[NH+](C)c1ccccc1C(C)(C)C", "atom": "N", "proton_affinity_kj_per_mol": 965}

CN(C)c1ccccc1C(F)(F)F:

{"ion_formed": "C[NH+](C)c1ccccc1C(F)(F)F", "atom": "N", "proton_affinity_kj_per_mol": 938}